A distorted molecule: computed positions (bohr) and forces (hartree/bohr, ±0.00018); atoms in the order of the SMILES, hydrogens last

## FC(F)(F)CC(=S)C1CC1

Energy above the relaxed shape: 0.0202 hartree

atom,x (bohr),y (bohr),z (bohr),Fx (hartree/bohr),Fy (hartree/bohr),Fz (hartree/bohr)
F1,-1.738,1.260,4.904,-0.0001,0.0000,-0.0003
C2,-3.174,0.336,3.052,-0.0002,0.0002,0.0008
F3,-2.707,-2.148,2.909,0.0000,-0.0001,-0.0002
F4,-5.588,0.599,3.760,0.0003,-0.0001,-0.0003
C5,-2.722,1.679,0.571,0.0000,0.0002,-0.0002
C6,0.001,1.568,-0.280,-0.0003,0.0003,-0.0003
S7,1.793,4.057,-0.079,-0.0001,0.0002,-0.0001
C8,0.855,-0.889,-1.259,0.0018,0.0016,0.0020
C9,3.521,-1.773,-0.649,0.0385,0.0476,0.0400
C10,2.912,-0.971,-3.259,0.0018,0.0008,0.0019
H11,-3.296,3.632,0.831,-0.0001,0.0000,0.0001
H12,-3.949,0.781,-0.822,0.0000,0.0000,0.0001
H13,-0.571,-2.344,-1.357,0.0000,-0.0004,0.0006
H14,3.746,-3.759,-0.252,0.0018,0.0007,0.0019
H15,4.825,-0.223,0.726,-0.0435,-0.0512,-0.0456
H16,3.596,0.852,-3.864,-0.0002,0.0006,-0.0002
H17,2.710,-2.399,-4.700,0.0005,-0.0003,-0.0002

Bond to hydrogen, length, relaxed length, force on H away from its neighbour:
C5–H11 2.052 2.052 0.0000
C5–H12 2.062 2.062 -0.0001
C8–H13 2.040 2.040 0.0003
C9–H14 2.038 2.038 -0.0001
C9–H15 2.448 2.042 -0.0812
C10–H16 2.039 2.039 0.0005
C10–H17 2.039 2.039 0.0003